Computed heats of reaction (gas phase, 298.15 K, ±0.05 eV)

reaction	type	heat of reaction (eV)	Gibbs energy of reaction (eV)	log10 K
C=Cc1nc2nc(C(C)NC)c(NO)c(F)c2nc1C(F)(F)F + BrBr (bromine) ⇌ CNC(C)c1nc2nc(C(Br)CBr)c(C(F)(F)F)nc2c(F)c1NO	addition of bromine to the C=C bond	-1.019	-0.535	9.0
C=Cc1nc2nc(C(C)NC)c(NO)c(F)c2nc1C(F)(F)F + O (water) ⇌ CNC(C)c1nc2nc(CCO)c(C(F)(F)F)nc2c(F)c1NO	addition of water to the C=C bond	-0.329	0.129	-2.2
C=Cc1nc2nc(C(C)NC)c(NO)c(F)c2nc1C(F)(F)F + ClCl (chlorine) ⇌ C=Cc1nc2nc(C(C)NCCl)c(NO)c(F)c2nc1C(F)(F)F + Cl (hydrogen chloride)	chlorination of a saturated carbon	-1.390	-1.397	23.6
C=Cc1nc2nc(C(C)NC)c(NO)c(F)c2nc1C(F)(F)F + C (methane) ⇌ C=C (ethylene) + CNC(C)c1nc2nc(C)c(C(F)(F)F)nc2c(F)c1NO	exchange of groups with methane	0.232	0.177	-3.0
C=Cc1nc2nc(C(C)NC)c(NO)c(F)c2nc1C(F)(F)F + C (methane) ⇌ C=Cc1nc2nc(C)c(NO)c(F)c2nc1C(F)(F)F + CCNC	exchange of groups with methane	0.335	0.158	-2.7
C=Cc1nc2nc(C(C)NC)c(NO)c(F)c2nc1C(F)(F)F + Cl (hydrogen chloride) ⇌ CNC(C)c1nc2nc(C(C)Cl)c(C(F)(F)F)nc2c(F)c1NO	addition of hydrogen chloride to the C=C bond	-0.463	0.010	-0.2
C=Cc1nc2nc(C(C)NC)c(NO)c(F)c2nc1C(F)(F)F + C=CC=C (1,3-butadiene) ⇌ CNC(C)c1nc2nc(C3CC=CCC3)c(C(F)(F)F)nc2c(F)c1NO	Diels-Alder reaction with 1,3-butadiene	-1.687	-1.033	17.5
C=Cc1nc2nc(C(C)NC)c(NO)c(F)c2nc1C(F)(F)F + ClCl (chlorine) ⇌ C=Cc1nc2nc(C(CCl)NC)c(NO)c(F)c2nc1C(F)(F)F + Cl (hydrogen chloride)	chlorination of a saturated carbon	-1.092	-1.108	18.7